Bond dissociation enthalpies, calculated (gas phase, 298.15 K, some bonds left out, ±0.6 kcal/mol):

**COC(=O)C(COc1ccccc1)N=O**

bond: radicals formed, bond dissociation enthalpy (kcal/mol)
C-N: COC(=O)[CH]COc1ccccc1 + [N]=O, 31.0
C-C: COC(=O)[CH]N=O + [CH2]Oc1ccccc1, 54.8
C-C: CO[C]=O + O=N[CH]COc1ccccc1, 60.6
C-H: COC(=O)[C](COc1ccccc1)N=O + hydrogen atom ([H]), 67.6
C-O: methyl radical ([CH3]) + [O]C(=O)C(COc1ccccc1)N=O, 90.8
C-O: methoxy radical (C[O]) + O=[C]C(COc1ccccc1)N=O, 99.4
C-H: [CH2]OC(=O)C(COc1ccccc1)N=O + hydrogen atom ([H]), 100.1
C-O: COC(=O)C(C[O])N=O + phenyl radical ([c]1ccccc1), 102.6
C-H: COC(=O)C(COc1c[c]ccc1)N=O + hydrogen atom ([H]), 112.6
C-H: COC(=O)C(COc1[c]cccc1)N=O + hydrogen atom ([H]), 112.7
C-H: COC(=O)C(COc1cc[c]cc1)N=O + hydrogen atom ([H]), 113.7

**CC(=O)C1CCC(=O)C(C#N)C1**

C-C: acetyl radical (C[C]=O) + N#CC1C[CH]CCC1=O, 82.3
C-C: methyl radical ([CH3]) + N#CC1CC([C]=O)CCC1=O, 85.2
C-H: CC(=O)C1CCC(=O)[C](C#N)C1 + hydrogen atom ([H]), 87.0
C-H: CC(=O)[C]1CCC(=O)C(C#N)C1 + hydrogen atom ([H]), 91.0
C-H: CC(=O)C1C[CH]C(=O)C(C#N)C1 + hydrogen atom ([H]), 92.2
C-H: [CH2]C(=O)C1CCC(=O)C(C#N)C1 + hydrogen atom ([H]), 96.0
C-H: CC(=O)C1[CH]CC(=O)C(C#N)C1 + hydrogen atom ([H]), 98.9
C-H: CC(=O)C1[CH]C(C#N)C(=O)CC1 + hydrogen atom ([H]), 100.4
C-C: CC(=O)C1C[CH]C(=O)CC1 + [C]#N, 110.7

**c1ccc(CCCC2CCS2)cc1**

C-C: benzyl radical ([CH2]c1ccccc1) + [CH2]CC1CCS1, 77.7
C-C: [CH2]CCc1ccccc1 + [CH]1CCS1, 85.1
C-H: [CH](CCC1CCS1)c1ccccc1 + hydrogen atom ([H]), 88.1
C-C: [CH2]Cc1ccccc1 + [CH2]C1CCS1, 88.2
C-H: c1ccc(CCC[C]2CCS2)cc1 + hydrogen atom ([H]), 91.8
C-H: [CH]1CC(CCCc2ccccc2)S1 + hydrogen atom ([H]), 93.3
C-H: [CH](CCc1ccccc1)C1CCS1 + hydrogen atom ([H]), 96.9
C-H: [CH](Cc1ccccc1)CC1CCS1 + hydrogen atom ([H]), 99.2
C-H: [CH]1CSC1CCCc1ccccc1 + hydrogen atom ([H]), 99.5
C-C: phenyl radical ([c]1ccccc1) + [CH2]CCC1CCS1, 102.9
C-H: [c]1ccccc1CCCC1CCS1 + hydrogen atom ([H]), 112.3
C-H: [c]1cccc(CCCC2CCS2)c1 + hydrogen atom ([H]), 112.4
C-H: [c]1ccc(CCCC2CCS2)cc1 + hydrogen atom ([H]), 112.9

**CNc1cncc2cccnc12**

C-N: methyl radical ([CH3]) + [NH]c1cncc2cccnc12, 72.3
C-H: [CH2]Nc1cncc2cccnc12 + hydrogen atom ([H]), 90.5
N-H: C[N]c1cncc2cccnc12 + hydrogen atom ([H]), 92.6
C-N: C[NH] + [c]1cncc2cccnc12, 106.4
C-H: CNc1cn[c]c2cccnc12 + hydrogen atom ([H]), 106.6
C-H: CNc1cncc2cc[c]nc12 + hydrogen atom ([H]), 106.8
C-H: CNc1[c]ncc2cccnc12 + hydrogen atom ([H]), 108.1
C-H: CNc1cncc2[c]ccnc12 + hydrogen atom ([H]), 112.7
C-H: CNc1cncc2c[c]cnc12 + hydrogen atom ([H]), 113.6

**C=C(C)c1cccnc1S(C)(=O)=O**

C-S: C=C(C)c1[c]nccc1 + C[S](=O)=O, 72.9
C-S: C=C(C)c1cccnc1[S](=O)=O + methyl radical ([CH3]), 73.0
C-H: [CH2]C(=C)c1cccnc1S(C)(=O)=O + hydrogen atom ([H]), 89.1
C-C: C=[C]c1cccnc1S(C)(=O)=O + methyl radical ([CH3]), 92.9
C-H: [CH2]S(=O)(=O)c1ncccc1C(=C)C + hydrogen atom ([H]), 105.1
C-H: C=C(C)c1cc[c]nc1S(C)(=O)=O + hydrogen atom ([H]), 108.7
C-H: [CH]=C(C)c1cccnc1S(C)(=O)=O + hydrogen atom ([H]), 112.2
C-H: C=C(C)c1[c]ccnc1S(C)(=O)=O + hydrogen atom ([H]), 112.7
C-H: C=C(C)c1c[c]cnc1S(C)(=O)=O + hydrogen atom ([H]), 113.6
C-C: C=[C]C + CS(=O)(=O)c1[c]cccn1, 113.9

**CS(=O)(=O)c1cccc(C(=O)CN)c1**

C-S: methyl radical ([CH3]) + NCC(=O)c1cccc([S](=O)=O)c1, 72.0
C-H: CS(=O)(=O)c1cccc(C(=O)[CH]N)c1 + hydrogen atom ([H]), 74.3
C-C: CS(=O)(=O)c1cccc([C]=O)c1 + [CH2]N, 78.4
C-N: [CH2]C(=O)c1cccc(S(C)(=O)=O)c1 + amino radical ([NH2]), 80.3
C-S: C[S](=O)=O + NCC(=O)c1c[c]ccc1, 82.3
C-C: CS(=O)(=O)c1c[c]ccc1 + NC[C]=O, 97.3
N-H: CS(=O)(=O)c1cccc(C(=O)C[NH])c1 + hydrogen atom ([H]), 100.6
C-H: [CH2]S(=O)(=O)c1cccc(C(=O)CN)c1 + hydrogen atom ([H]), 104.3
C-H: CS(=O)(=O)c1cc[c]c(C(=O)CN)c1 + hydrogen atom ([H]), 112.5
C-H: CS(=O)(=O)c1c[c]cc(C(=O)CN)c1 + hydrogen atom ([H]), 113.3
C-H: CS(=O)(=O)c1[c]c(C(=O)CN)ccc1 + hydrogen atom ([H]), 113.3
C-H: CS(=O)(=O)c1[c]ccc(C(=O)CN)c1 + hydrogen atom ([H]), 114.5

**O=C1OC(Cl)CC1CO**

C-Cl: O=C1O[CH]CC1CO + chlorine atom ([Cl]), 83.7
C-C: O=C1[CH]CC(Cl)O1 + [CH2]O, 84.3
C-H: O=C1OC(Cl)C[C]1CO + hydrogen atom ([H]), 94.5
C-O: [CH2]C1CC(Cl)OC1=O + hydroxyl radical ([OH]), 96.5
C-H: O=C1OC(Cl)CC1[CH]O + hydrogen atom ([H]), 96.8
C-H: O=C1O[C](Cl)CC1CO + hydrogen atom ([H]), 98.3
C-H: O=C1OC(Cl)[CH]C1CO + hydrogen atom ([H]), 100.1
O-H: [O]CC1CC(Cl)OC1=O + hydrogen atom ([H]), 107.1

**CSC1CCC(C(C)=O)C1CCO**

C-S: C[S] + CC(=O)C1CC[CH]C1CCO, 70.7
C-S: methyl radical ([CH3]) + CC(=O)C1CCC([S])C1CCO, 73.9
C-C: CSC1CC[CH]C1CCO + acetyl radical (C[C]=O), 82.1
C-C: CSC1CCC([C]=O)C1CCO + methyl radical ([CH3]), 86.0
C-C: CSC1[CH]C(C(C)=O)CC1 + [CH2]CO, 88.4
C-H: CSC1CC[C](C(C)=O)C1CCO + hydrogen atom ([H]), 88.9
C-C: [CH2]C1C(SC)CCC1C(C)=O + [CH2]O, 89.7
C-H: CS[C]1CCC(C(C)=O)C1CCO + hydrogen atom ([H]), 92.0
C-H: [CH2]SC1CCC(C(C)=O)C1CCO + hydrogen atom ([H]), 94.0
C-H: CSC1CCC(C(C)=O)[C]1CCO + hydrogen atom ([H]), 94.7
C-H: CSC1CCC(C(C)=O)C1C[CH]O + hydrogen atom ([H]), 95.7
C-H: [CH2]C(=O)C1CCC(SC)C1CCO + hydrogen atom ([H]), 97.2
C-H: CSC1[CH]CC(C(C)=O)C1CCO + hydrogen atom ([H]), 97.3
C-O: [CH2]CC1C(SC)CCC1C(C)=O + hydroxyl radical ([OH]), 97.4
C-H: CSC1C[CH]C(C(C)=O)C1CCO + hydrogen atom ([H]), 97.8
C-H: CSC1CCC(C(C)=O)C1[CH]CO + hydrogen atom ([H]), 99.3
O-H: CSC1CCC(C(C)=O)C1CC[O] + hydrogen atom ([H]), 106.9